# Reaction energies (computed, isolated molecules, 298.15 K, ±0.8 kcal/mol)

| reaction | heat of reaction (kcal/mol) | Gibbs energy of reaction (kcal/mol) | log10 K |
| --- | --- | --- | --- |
| CCC(c1ccccc1)c1ccc(C)cc1 + C (methane) -> CCCc1ccccc1 + Cc1ccc(C)cc1 | 3.3 | -0.1 | 0.0 |
| CCC(c1ccccc1)c1ccc(C)cc1 + O[N+](=O)[O-] (nitric acid) -> CCC(c1ccccc1)c1ccc(C)cc1[N+](=O)[O-] + O (water) | -28.6 | -26.6 | 19.5 |
| N#CCOC(=O)c1cccc(C2CC2)c1 + ClCl (chlorine) -> N#CC(Cl)OC(=O)c1cccc(C2CC2)c1 + Cl (hydrogen chloride) | -23.3 | -22.5 | 16.5 |
| N#CCOC(=O)c1cccc(C2CC2)c1 + [H][H] (hydrogen) -> CC(C)c1cccc(C(=O)OCC#N)c1 | -36.5 | -28.7 | 21.0 |
| CCN1CCC(C(N)=O)CC1 + O (water) -> CCN1CCC(C(=O)O)CC1 + N (ammonia) | 0.4 | 1.2 | -0.9 |
| CCN1CCC(C(N)=O)CC1 + C (methane) -> CC (ethane) + CN1CCC(C(N)=O)CC1 | 3.3 | 2.7 | -1.9 |
| CN=C(CC(F)F)S(C)(=O)=O + ClCl (chlorine) -> CN=C(CC(F)F)S(=O)(=O)CCl + Cl (hydrogen chloride) | -21.2 | -20.5 | 15.0 |
| CN=C(CC(F)F)S(C)(=O)=O + C (methane) -> CCC(=NC)S(C)(=O)=O + FCF | 8.0 | 6.1 | -4.5 |